# Computed electron affinities of radicals (isolated molecules, 298.15 K, ±0.03 eV)

radical	anion	electron affinity (eV)
N[N]C(=NO)C1CC(C#CC(=O)O)(Sc2cncnc2)CCO1	N[N-]C(=NO)C1CC(C#CC(=O)O)(Sc2cncnc2)CCO1	1.619
NNC(=N[O])C1CC(C#CC(=O)O)(Sc2cncnc2)CCO1	NNC(=N[O-])C1CC(C#CC(=O)O)(Sc2cncnc2)CCO1	2.129
NNC(=NO)C1CC(C#CC([O])=O)(Sc2cncnc2)CCO1	NNC(=NO)C1CC(C#CC(=O)[O-])(Sc2cncnc2)CCO1	4.175